# Deprotonation enthalpies, computed (gas phase, 298.15 K, ±2 kJ/mol)

## CS(=O)(=O)C1CC(F)CO1

ion formed,atom,deprotonation enthalpy (kJ/mol)
[CH2-]S(=O)(=O)C1CC(F)CO1,C,1511.9
CS(=O)(=O)[C-]1CC(F)CO1,C,1543.5

## CS(=O)(=O)C1CC(N)CO1

ion formed,atom,deprotonation enthalpy (kJ/mol)
[CH2-]S(=O)(=O)C1CC(N)CO1,C,1517.9
CS(=O)(=O)[C-]1CC(N)CO1,C,1548.7
CS(=O)(=O)C1CC([NH-])CO1,N,1572.7

## CS(=O)(=O)C1CC([N+](=O)[O-])CO1

ion formed,atom,deprotonation enthalpy (kJ/mol)
CS(=O)(=O)C1C[C-]([N+](=O)[O-])CO1,C,1447.6
[CH2-]S(=O)(=O)C1CC([N+](=O)[O-])CO1,C,1489.7
CS(=O)(=O)[C-]1CC([N+](=O)[O-])CO1,C,1510.1

## CS(=O)(=O)C1CC(c2ccccc2)CO1

ion formed,atom,deprotonation enthalpy (kJ/mol)
[CH2-]S(=O)(=O)C1CC(c2ccccc2)CO1,C,1517.6
CS(=O)(=O)[C-]1CC(c2ccccc2)CO1,C,1552.0

## CS(=O)(=O)C1CCOC1

ion formed,atom,deprotonation enthalpy (kJ/mol)
[CH2-]S(=O)(=O)C1CCOC1,C,1517.6
CS(=O)(=O)[C-]1CCOC1,C,1523.2

## CS(=O)(=O)C1COC(Br)C1

ion formed,atom,deprotonation enthalpy (kJ/mol)
[CH2-]S(=O)(=O)C1COC(Br)C1,C,1485.9
CS(=O)(=O)[C-]1COC(Br)C1,C,1493.6